A relaxed molecule, computed positions (Å). Atoms in the order of the SMILES, hydrogens last

C=C/C=C\C(=O)Oc1ccccc1

atom x y z
C1 -1.419 -1.022 -4.687
C2 -1.044 -0.689 -3.445
C3 -0.942 0.701 -3.043
C4 -0.581 1.185 -1.840
C5 -0.208 0.355 -0.680
O6 -0.141 -0.844 -0.625
O7 0.061 1.171 0.380
C8 0.454 0.555 1.566
C9 -0.391 0.658 2.659
C10 0.010 0.112 3.873
C11 1.238 -0.528 3.982
C12 2.072 -0.621 2.871
C13 1.685 -0.077 1.654
H14 -1.499 -2.055 -4.990
H15 -1.656 -0.265 -5.424
H16 -0.809 -1.446 -2.713
H17 -1.190 1.429 -3.808
H18 -0.553 2.251 -1.674
H19 -1.341 1.159 2.549
H20 -0.641 0.186 4.733
H21 1.547 -0.952 4.927
H22 3.028 -1.118 2.952
H23 2.318 -0.143 0.782

Angles: C1–C2–C3 121°, C2–C3–C4 128°, C3–C4–C5 125°, C4–C5–O6 128°, C4–C5–O7 109°, O6–C5–O7 123°, C5–O7–C8 117°, O7–C8–C9 118°, O7–C8–C13 120°, C9–C8–C13 122°, C8–C9–C10 119°, C9–C10–C11 120°, C10–C11–C12 120°, C11–C12–C13 120°, C8–C13–C12 119°